## Calculated electron affinities of radicals (isolated molecules, 298.15 K, ±0.02 eV)

radical	anion	electron affinity (eV)
[CH2]C(=O)C1CCN(O)C(=O)C1	[CH2-]C(=O)C1CCN(O)C(=O)C1	2.406
CC(=O)[C]1CCN(O)C(=O)C1	CC(=O)[C-]1CCN(O)C(=O)C1	2.092
CC(=O)C1CCN([O])C(=O)C1	CC(=O)C1CCN([O-])C(=O)C1	1.793
CC(=O)C1[CH]C(=O)N(O)CC1	CC(=O)C1[CH-]C(=O)N(O)CC1	2.162
[CH2]C(=O)C1CCN([N+](=O)[O-])C(=O)C1	[CH2-]C(=O)C1CCN([N+](=O)[O-])C(=O)C1	2.664
CC(=O)[C]1CCN([N+](=O)[O-])C(=O)C1	CC(=O)[C-]1CCN([N+](=O)[O-])C(=O)C1	2.358
CC(=O)C1[CH]C(=O)N([N+](=O)[O-])CC1	CC(=O)C1[CH-]C(=O)N([N+](=O)[O-])CC1	2.570
[CH2]C(=O)C1CCNC(=O)C1	[CH2-]C(=O)C1CCNC(=O)C1	2.249
CC(=O)[C]1CCNC(=O)C1	CC(=O)[C-]1CCNC(=O)C1	1.892
CC(=O)C1CC[N]C(=O)C1	CC(=O)C1CC[N-]C(=O)C1	2.740
CC(=O)C1[CH]C(=O)NCC1	CC(=O)C1[CH-]C(=O)NCC1	1.814
[CH2]C(=O)N1CCC(Br)CC1=O	[CH2-]C(=O)N1CCC(Br)CC1=O	2.161
[CH2]C(=O)N1CCC(C(=O)O)CC1=O	[CH2-]C(=O)N1CCC(C(=O)O)CC1=O	2.091
CC(=O)N1CC[C](C(=O)O)CC1=O	CC(=O)N1CC[C-](C(=O)O)CC1=O	2.077
CC(=O)N1CCC(C([O])=O)CC1=O	CC(=O)N1CCC(C(=O)[O-])CC1=O	3.973
CC(=O)N1CCC(C(=O)O)[CH]C1=O	CC(=O)N1CCC(C(=O)O)[CH-]C1=O	2.363
[CH2]C(=O)N1CCC(C(C)(C)C)CC1=O	[CH2-]C(=O)N1CCC(C(C)(C)C)CC1=O	1.968
CC(=O)N1CCC(C(C)(C)C)[CH]C1=O	CC(=O)N1CCC(C(C)(C)C)[CH-]C1=O	2.108